# Enthalpies of homolysis (computed, gas phase, 298.15 K, ±0.6 kcal/mol)

## Cc1ccc(C(Cl)CCN(C)C)cc1

bond,radicals formed,enthalpy of homolysis (kcal/mol)
C-H,Cc1c[c]c(C(Cl)CCN(C)C)cc1 + [H] (hydrogen atom),113.3
C-H,Cc1[c]cc(C(Cl)CCN(C)C)cc1 + [H] (hydrogen atom),112.5
C-C,[CH3] (methyl radical) + CN(C)CCC(Cl)c1cc[c]cc1,103.4
C-C,Cc1cc[c]cc1 + CN(C)CC[CH]Cl,102.0
C-H,Cc1ccc(C(Cl)[CH]CN(C)C)cc1 + [H] (hydrogen atom),98.7
C-H,[CH2]N(C)CCC(Cl)c1ccc(C)cc1 + [H] (hydrogen atom),92.6
C-H,Cc1ccc(C(Cl)C[CH]N(C)C)cc1 + [H] (hydrogen atom),92.3
C-H,[CH2]c1ccc(C(Cl)CCN(C)C)cc1 + [H] (hydrogen atom),89.3
C-H,Cc1ccc([C](Cl)CCN(C)C)cc1 + [H] (hydrogen atom),88.0
C-C,[CH2]C(Cl)c1ccc(C)cc1 + [CH2]N(C)C,82.9
C-N,[CH2]CC(Cl)c1ccc(C)cc1 + C[N]C,80.9
C-N,C[N]CCC(Cl)c1ccc(C)cc1 + [CH3] (methyl radical),78.4
C-C,Cc1ccc([CH]Cl)cc1 + [CH2]CN(C)C,78.3
C-Cl,Cc1ccc([CH]CCN(C)C)cc1 + [Cl] (chlorine atom),74.7

## NC(=O)COC(=O)NCCc1ccccc1

bond,radicals formed,enthalpy of homolysis (kcal/mol)
C-H,NC(=O)COC(=O)NCCc1cc[c]cc1 + [H] (hydrogen atom),113.0
C-H,NC(=O)COC(=O)NCCc1c[c]ccc1 + [H] (hydrogen atom),112.6
C-H,NC(=O)COC(=O)NCCc1[c]cccc1 + [H] (hydrogen atom),112.4
N-H,[NH]C(=O)COC(=O)NCCc1ccccc1 + [H] (hydrogen atom),112.1
N-H,NC(=O)COC(=O)[N]CCc1ccccc1 + [H] (hydrogen atom),109.2
C-C,[CH2]CNC(=O)OCC(N)=O + [c]1ccccc1 (phenyl radical),104.6
C-N,NC(=O)CO[C]=O + [NH]CCc1ccccc1,104.1
C-N,[NH2] (amino radical) + O=[C]COC(=O)NCCc1ccccc1,100.4
C-N,[NH]C(=O)OCC(N)=O + [CH2]Cc1ccccc1,98.8
C-O,NC(=O)C[O] + O=[C]NCCc1ccccc1,98.1
C-H,NC(=O)COC(=O)N[CH]Cc1ccccc1 + [H] (hydrogen atom),95.7
C-H,NC(=O)[CH]OC(=O)NCCc1ccccc1 + [H] (hydrogen atom),93.2
C-H,NC(=O)COC(=O)NC[CH]c1ccccc1 + [H] (hydrogen atom),90.7
C-C,N[C]=O + [CH2]OC(=O)NCCc1ccccc1,86.1
C-O,[CH2]C(N)=O + [O]C(=O)NCCc1ccccc1,85.3
C-C,[CH2]NC(=O)OCC(N)=O + [CH2]c1ccccc1 (benzyl radical),73.3

## CC(=O)OCC#CCc1ccccc1

bond,radicals formed,enthalpy of homolysis (kcal/mol)
C-C,[CH2]OC(C)=O + [C]#CCc1ccccc1,122.2
C-H,CC(=O)OCC#CCc1[c]cccc1 + [H] (hydrogen atom),114.2
C-C,[C]#CCOC(C)=O + [CH2]c1ccccc1 (benzyl radical),113.5
C-H,CC(=O)OCC#CCc1cc[c]cc1 + [H] (hydrogen atom),112.8
C-H,CC(=O)OCC#CCc1c[c]ccc1 + [H] (hydrogen atom),112.6
C-O,C[C]=O (acetyl radical) + [O]CC#CCc1ccccc1,100.7
C-H,[CH2]C(=O)OCC#CCc1ccccc1 + [H] (hydrogen atom),99.9
C-C,[CH3] (methyl radical) + O=[C]OCC#CCc1ccccc1,94.6
C-C,[CH2]C#CCOC(C)=O + [c]1ccccc1 (phenyl radical),91.8
C-H,CC(=O)O[CH]C#CCc1ccccc1 + [H] (hydrogen atom),88.6
C-H,CC(=O)OCC#C[CH]c1ccccc1 + [H] (hydrogen atom),79.2
C-O,CC([O])=O + [CH2]C#CCc1ccccc1,75.3

## CC(=O)CC#CCC(F)F

bond,radicals formed,enthalpy of homolysis (kcal/mol)
C-C,[C]#CCC(C)=O + [CH2]C(F)F,126.3
C-F,CC(=O)CC#CC[CH]F + [F] (fluorine atom),121.7
C-C,[CH2]C(C)=O + [C]#CCC(F)F,118.8
C-H,CC(=O)CC#CC[C](F)F + [H] (hydrogen atom),102.3
C-H,[CH2]C(=O)CC#CCC(F)F + [H] (hydrogen atom),95.8
C-H,CC(=O)CC#C[CH]C(F)F + [H] (hydrogen atom),90.9
C-C,[CH3] (methyl radical) + O=[C]CC#CCC(F)F,85.8
C-H,CC(=O)[CH]C#CCC(F)F + [H] (hydrogen atom),83.7
C-C,[CH2]C#CCC(C)=O + F[CH]F,83.4
C-C,C[C]=O (acetyl radical) + [CH2]C#CCC(F)F,71.6

## C#CCC=NCC(=O)OC

bond,radicals formed,enthalpy of homolysis (kcal/mol)
C-H,[C]#CCC=NCC(=O)OC + [H] (hydrogen atom),133.5
C-C,[C]#C + [CH2]C=NCC(=O)OC,113.3
C-O,C#CCC=NC[C]=O + C[O] (methoxy radical),100.0
C-H,C#CCC=NCC(=O)O[CH2] + [H] (hydrogen atom),99.7
C-H,C#CC[C]=NCC(=O)OC + [H] (hydrogen atom),98.9
C-O,C#CCC=NCC([O])=O + [CH3] (methyl radical),88.2
C-H,C#CCC=N[CH]C(=O)OC + [H] (hydrogen atom),85.9
C-H,C#C[CH]C=NCC(=O)OC + [H] (hydrogen atom),81.2
C-C,C#CCC=N[CH2] + CO[C]=O,79.9
C-C,C#C[CH2] + [CH]=NCC(=O)OC,79.0
C-N,C#CCC=[N] + [CH2]C(=O)OC,69.9

## COc1cnc(-c2ccccc2)nc1

bond,radicals formed,enthalpy of homolysis (kcal/mol)
C-C,COc1cn[c]nc1 + [c]1ccccc1 (phenyl radical),118.3
C-H,COc1cnc(-c2[c]cccc2)nc1 + [H] (hydrogen atom),113.7
C-H,COc1cnc(-c2cc[c]cc2)nc1 + [H] (hydrogen atom),112.7
C-H,COc1cnc(-c2c[c]ccc2)nc1 + [H] (hydrogen atom),112.5
C-H,COc1[c]nc(-c2ccccc2)nc1 + [H] (hydrogen atom),104.4
C-O,C[O] (methoxy radical) + [c]1cnc(-c2ccccc2)nc1,102.1
C-H,[CH2]Oc1cnc(-c2ccccc2)nc1 + [H] (hydrogen atom),98.2
C-O,[CH3] (methyl radical) + [O]c1cnc(-c2ccccc2)nc1,63.6